## Computed reaction thermochemistry (isolated molecules, 298.15 K, machine-learned potential, ±3 kJ/mol)

reaction	reaction enthalpy (kJ/mol)
C=CC(SC=CC#N)C(C)C + chlorine, ClCl = C=CC(SC=CC#N)C(C)CCl + hydrogen chloride, Cl	-119.6
C=CC(SC=CC#N)C(C)C + hydrogen chloride, Cl = CC(C)C(SC=CC#N)C(C)Cl	-61.6
C=CC(SC=CC#N)C(C)C + bromine, BrBr = CC(C)C(SC=CC#N)C(Br)CBr	-107.8
C=CC(SC=CC#N)C(C)C + 1,3-butadiene, C=CC=C = CC(C)C(SC=CC#N)C1CC=CCC1	-158.5
C=CC(SC=CC#N)C(C)C + methane, C = C=CSC(C=C)C(C)C + acetonitrile, CC#N	19.5
C=CC(SC=CC#N)C(C)C + hydrogen, [H][H] = CCC(SC=CC#N)C(C)C	-121.6
C=CC(SC=CC#N)C(C)C + hydrogen bromide, Br = CC(C)C(SC=CC#N)C(C)Br	-72.6
C=CC(SC=CC#N)C(C)C + hydrogen peroxide, OO = C=CC(C(C)C)S(=O)C=CC#N + water, O	-201.8
COC(=O)C1CC(F)CCC1=O + hydrogen cyanide, C#N = COC(=O)C1CC(F)CCC1(O)C#N	-65.1
COC(=O)C1CC(F)CCC1=O + water, O = COC(=O)C1CC(F)CCC1(O)O	-46.6
COC(=O)C1CC(F)CCC1=O + methylamine, CN = CN=C1CCC(F)CC1C(=O)OC + water, O	0.6
COC(=O)C1CC(F)CCC1=O + hydrogen, [H][H] = COC(=O)C1CC(F)CCC1O	-66.7
COC(=O)C1CC(F)CCC1=O + water, O = methanol, CO + O=C(O)C1CC(F)CCC1=O	23.2
COC(=O)C1CC(F)CCC1=O + methane, C = CC1CC(F)CCC1=O + methyl formate, COC=O	30.2
COC(=O)C1CC(F)CCC1=O + methanol, CO = COC(=O)C1CC(F)CCC1(O)OC	-61.1
COC(=O)C1CC(F)CCC1=O + hydroxylamine, NO = COC(=O)C1CC(F)CCC1=NO + water, O	-44.9
CN(C)CC(=O)Nc1cccc(F)c1 + methane, C = CC(=O)Nc1cccc(F)c1 + trimethylamine, CN(C)C	27.7
CN(C)CC(=O)Nc1cccc(F)c1 + chlorine, ClCl = CN(C)CC(=O)Nc1cc(F)ccc1Cl + hydrogen chloride, Cl	-123.2
CN(C)CC(=O)Nc1cccc(F)c1 + nitric acid, O[N+](=O)[O-] = CN(C)CC(=O)Nc1ccc([N+](=O)[O-])c(F)c1 + water, O	-101.4
CN(C)CC(=O)Nc1cccc(F)c1 + methane, C = CCN(C)C + O=CNc1cccc(F)c1	50.0
CN(C)CC(=O)Nc1cccc(F)c1 + water, O = CN(C)CC(=O)O + Nc1cccc(F)c1	21.3
CN(C)CC(=O)Nc1cccc(F)c1 + chlorine, ClCl = CN(C)CC(=O)Nc1ccc(Cl)c(F)c1 + hydrogen chloride, Cl	-111.0
CN(C)CC(=O)Nc1cccc(F)c1 + nitric acid, O[N+](=O)[O-] = CN(C)CC(=O)Nc1cc(F)ccc1[N+](=O)[O-] + water, O	-123.2
CN(C)CC(=O)Nc1cccc(F)c1 + chlorine, ClCl = CN(CCl)CC(=O)Nc1cccc(F)c1 + hydrogen chloride, Cl	-136.4
O=c1cc(CCl)oc2ccccc12 + chlorine, ClCl = O=c1cc(C(Cl)Cl)oc2ccccc12 + hydrogen chloride, Cl	-101.0
O=c1cc(CCl)oc2ccccc12 + nitric acid, O[N+](=O)[O-] = O=c1cc(CCl)oc2c([N+](=O)[O-])cccc12 + water, O	-95.2
O=c1cc(CCl)oc2ccccc12 + methane, C = chloromethane, CCl + Cc1cc(=O)c2ccccc2o1	-0.2
O=c1cc(CCl)oc2ccccc12 + chlorine, ClCl = O=c1cc(CCl)oc2ccc(Cl)cc12 + hydrogen chloride, Cl	-117.9
O=c1cc(CCl)oc2ccccc12 + chlorine, ClCl = O=c1cc(CCl)oc2cc(Cl)ccc12 + hydrogen chloride, Cl	-119.8
O=c1cc(CCl)oc2ccccc12 + nitric acid, O[N+](=O)[O-] = O=c1c([N+](=O)[O-])c(CCl)oc2ccccc12 + water, O	-84.8
O=c1cc(CCl)oc2ccccc12 + water, O = O=c1cc(CO)oc2ccccc12 + hydrogen chloride, Cl	19.2